**Computed enthalpies of isomers of C8H12N4O2S (gas phase, 298.15 K, ±3 kJ/mol)**

| isomer | relative enthalpy (kJ/mol) |
| --- | --- |
| NC[C@@H](C(=O)O)[C@@H]1Cc2nsnc2[C@H]1N | 0.0 |
| C[C@@H]1CNc2ncncc2[C@H]1S(N)(=O)=O | 1.9 |
| O=S(=O)(Nc1cnccn1)[C@@H]1CCCN1 | 104.9 |